Conformers, computed (isolated molecules, atoms numbered as in the SMILES, hydrogens last, machine-learned potential, ±0.4 kJ/mol)

NS(=O)(=O)[C@H]1CC[C@H]2C[C@@H]3SC[C@H]3[C@H]2C1

conformer	shape	energy above the lowest (kJ/mol)
1	H16-N1-S2-O3 -132°; N1-S2-C5-C6 62°	0.00
2	H16-N1-S2-O3 128°; N1-S2-C5-C6 62°; S2 on C5 equatorial; C9 on C8 axial; C13 on C14 equatorial	0.18
3	H16-N1-S2-O3 5°; N1-S2-C5-C6 -60°	0.28
4	H16-N1-S2-O3 129°; N1-S2-C5-C6 175°; S2 on C5 equatorial; C9 on C8 axial; C13 on C14 equatorial	0.28

CP(C)[C@H](Cc1ccncc1)C(=O)O

conformer	shape	energy above the lowest (kJ/mol)
1	C1-P2-C4-C5 64°; P2-C4-C5-C6 169°; C4-C5-C6-C7 -83°; P2-C4-C12-O13 82°; C4-C12-O14-H28 178°	0.00
2	C1-P2-C4-C5 -179°; P2-C4-C5-C6 173°; C4-C5-C6-C7 -83°; P2-C4-C12-O13 80°; C4-C12-O14-H28 179°	7.51
3	C1-P2-C4-C5 -63°; P2-C4-C5-C6 170°; C4-C5-C6-C7 -84°; P2-C4-C12-O13 86°; C4-C12-O14-H28 177°	7.72
4	C1-P2-C4-C5 89°; P2-C4-C5-C6 71°; C4-C5-C6-C7 74°; P2-C4-C12-O13 -81°; C4-C12-O14-H28 -178°	9.31
5	C1-P2-C4-C5 -177°; P2-C4-C5-C6 175°; C4-C5-C6-C7 -75°; P2-C4-C12-O13 -98°; C4-C12-O14-H28 -178°	10.56

CCOc1n[nH]nc1S(N)(=O)=O

conformer	shape	energy above the lowest (kJ/mol)
1	C1-C2-O3-C4 180°; C2-O3-C4-N5 0°; N7-C8-S9-N10 -1°; C8-S9-N10-H19 -66°	0.00
2	C1-C2-O3-C4 -180°; C2-O3-C4-N5 5°; N7-C8-S9-N10 135°; C8-S9-N10-H19 63°	0.50
3	C1-C2-O3-C4 -180°; C2-O3-C4-N5 -2°; N7-C8-S9-N10 -122°; C8-S9-N10-H19 114°	2.80
4	C1-C2-O3-C4 -81°; C2-O3-C4-N5 3°; N7-C8-S9-N10 134°; C8-S9-N10-H19 -69°	3.21

C#CCC(=S)C(F)F

conformer	shape	energy above the lowest (kJ/mol)
1	C2-C3-C4-S5 -93°; C3-C4-C6-F7 -49°	0.00
2	C2-C3-C4-S5 -127°; C3-C4-C6-F7 169°	0.55

NC(=O)n1ccnc1/C(CCO)=N\OCO

conformer	shape	energy above the lowest (kJ/mol)
1	H17-N1-C2-O3 -8°; N1-C2-N4-C5 141°; N7-C8-C9-C10 -47°; C8-C9-C10-C11 -55°; C9-C10-C11-O12 -53°; hydrogen bond N1-H···O12 2.01 Å	0.00
2	H17-N1-C2-O3 -176°; N1-C2-N4-C5 -144°; N7-C8-C9-C10 -66°; C8-C9-C10-C11 -48°; C9-C10-C11-O12 -56°; hydrogen bond N1-H···O14 1.95 Å	4.71
3	H17-N1-C2-O3 -153°; N1-C2-N4-C5 -162°; N7-C8-C9-C10 -64°; C8-C9-C10-C11 78°; C9-C10-C11-O12 -76°; hydrogen bond N1-H···O14 1.94 Å; hydrogen bond O12-H···N7 1.94 Å	9.73
4	H17-N1-C2-O3 -7°; N1-C2-N4-C5 -160°; N7-C8-C9-C10 -62°; C8-C9-C10-C11 79°; C9-C10-C11-O12 -76°; hydrogen bond N1-H···O14 1.90 Å; hydrogen bond O12-H···N7 1.93 Å	15.28

O=C(CB(O)O)O/N=C/c1ccc(Cl)cc1

conformer	shape	energy above the lowest (kJ/mol)
1	O1-C2-C3-B4 -31°; C2-C3-B4-O5 19°; C3-B4-O5-H19 -2°; C3-B4-O6-H20 -178°; O1-C2-O7-N8 -1°; hydrogen bond O5-H···O1 1.94 Å	0.00
2	O1-C2-C3-B4 37°; C2-C3-B4-O5 -22°; C3-B4-O5-H19 2°; C3-B4-O6-H20 -3°; O1-C2-O7-N8 0°; hydrogen bond O5-H···O1 1.95 Å	12.80
3	O1-C2-C3-B4 -100°; C2-C3-B4-O5 117°; C3-B4-O5-H19 -4°; C3-B4-O6-H20 2°; O1-C2-O7-N8 174°; hydrogen bond O6-H···N8 1.97 Å	18.85
4	O1-C2-C3-B4 -124°; C2-C3-B4-O5 -146°; C3-B4-O5-H19 -174°; C3-B4-O6-H20 180°; O1-C2-O7-N8 175°	22.75